## Proton affinities of CCCC(CCC=O)C(C)=O, computed (gas phase, 298.15 K, ±0.5 kcal/mol)

| ion formed | atom | proton affinity (kcal/mol) |
| --- | --- | --- |
| CCCC(CCC=O)C(C)=[OH+] | O | 215.9 |